Molecules relaxed and distorted: calculated positions (Å); atoms in the order of the SMILES, hydrogens last

# NN(CCl)C(=O)O

3.678 eV higher:
| atom | x (Å) | y (Å) | z (Å) |
| --- | --- | --- | --- |
| N1 | 1.119 | 0.288 | 0.890 |
| N2 | -0.053 | 0.278 | -0.029 |
| C3 | -1.207 | -0.530 | 0.410 |
| Cl4 | -0.629 | -2.350 | 0.570 |
| C5 | 0.138 | 0.669 | -1.265 |
| O6 | -0.818 | 0.376 | -2.276 |
| O7 | 1.427 | 1.155 | -1.683 |
| H8 | 1.202 | -0.739 | 1.084 |
| H9 | 0.776 | 1.008 | 1.463 |
| H10 | -1.595 | -0.250 | 1.405 |
| H11 | -1.960 | -0.389 | -0.631 |
| H12 | 1.813 | 0.930 | -0.577 |

Relaxed:
| atom | x (Å) | y (Å) | z (Å) |
| --- | --- | --- | --- |
| N1 | 1.020 | 0.297 | 0.878 |
| N2 | -0.114 | 0.298 | 0.048 |
| C3 | -1.218 | -0.508 | 0.420 |
| Cl4 | -0.762 | -2.259 | 0.541 |
| C5 | 0.127 | 0.483 | -1.325 |
| O6 | -0.721 | 0.299 | -2.153 |
| O7 | 1.353 | 0.923 | -1.594 |
| H8 | 1.218 | -0.656 | 1.173 |
| H9 | 0.830 | 0.861 | 1.696 |
| H10 | -1.583 | -0.235 | 1.403 |
| H11 | -1.984 | -0.432 | -0.340 |
| H12 | 1.833 | 0.929 | -0.748 |

# C/N=C\C[S@](C)=O

Relaxed:
| atom | x (Å) | y (Å) | z (Å) |
| --- | --- | --- | --- |
| C1 | -1.695 | -1.758 | -0.425 |
| N2 | -1.938 | -0.523 | 0.312 |
| C3 | -1.162 | 0.462 | 0.106 |
| C4 | 0.026 | 0.501 | -0.811 |
| S5 | 1.520 | -0.186 | -0.024 |
| C6 | 1.657 | 1.056 | 1.264 |
| O7 | 2.630 | 0.061 | -0.969 |
| H8 | -1.862 | -1.610 | -1.493 |
| H9 | -0.679 | -2.128 | -0.282 |
| H10 | -2.392 | -2.514 | -0.075 |
| H11 | -1.368 | 1.370 | 0.669 |
| H12 | -0.115 | -0.110 | -1.700 |
| H13 | 0.284 | 1.517 | -1.110 |
| H14 | 2.561 | 0.826 | 1.820 |
| H15 | 0.791 | 1.002 | 1.923 |
| H16 | 1.743 | 2.035 | 0.796 |

0.161 eV higher:
| atom | x (Å) | y (Å) | z (Å) |
| --- | --- | --- | --- |
| C1 | -1.704 | -1.770 | -0.439 |
| N2 | -1.944 | -0.489 | 0.351 |
| C3 | -1.147 | 0.475 | 0.087 |
| C4 | 0.049 | 0.505 | -0.801 |
| S5 | 1.494 | -0.201 | -0.012 |
| C6 | 1.654 | 1.051 | 1.277 |
| O7 | 2.643 | 0.041 | -0.949 |
| H8 | -1.872 | -1.588 | -1.521 |
| H9 | -0.657 | -2.139 | -0.312 |
| H10 | -2.392 | -2.535 | -0.048 |
| H11 | -1.381 | 1.354 | 0.671 |
| H12 | -0.103 | -0.088 | -1.696 |
| H13 | 0.309 | 1.528 | -1.091 |
| H14 | 2.557 | 0.826 | 1.827 |
| H15 | 0.769 | 1.022 | 1.874 |
| H16 | 1.762 | 2.005 | 0.812 |

# C=Cc1ncccc1N(C)C

Relaxed:
| atom | x (Å) | y (Å) | z (Å) |
| --- | --- | --- | --- |
| C1 | 2.027 | -2.024 | 1.683 |
| C2 | 1.133 | -1.074 | 1.394 |
| C3 | 0.282 | -1.097 | 0.195 |
| N4 | 0.190 | -2.256 | -0.469 |
| C5 | -0.634 | -2.334 | -1.512 |
| C6 | -1.422 | -1.274 | -1.936 |
| C7 | -1.312 | -0.060 | -1.272 |
| C8 | -0.432 | 0.057 | -0.200 |
| N9 | -0.241 | 1.265 | 0.511 |
| C10 | -1.290 | 2.253 | 0.351 |
| C11 | 1.069 | 1.869 | 0.287 |
| H12 | 2.178 | -2.859 | 1.015 |
| H13 | 2.608 | -1.977 | 2.593 |
| H14 | 0.983 | -0.239 | 2.064 |
| H15 | -0.677 | -3.291 | -2.015 |
| H16 | -2.095 | -1.392 | -2.772 |
| H17 | -1.900 | 0.786 | -1.594 |
| H18 | -1.128 | 3.047 | 1.077 |
| H19 | -1.306 | 2.708 | -0.648 |
| H20 | -2.259 | 1.800 | 0.546 |
| H21 | 1.146 | 2.302 | -0.719 |
| H22 | 1.224 | 2.662 | 1.018 |
| H23 | 1.855 | 1.128 | 0.406 |

1.052 eV higher:
| atom | x (Å) | y (Å) | z (Å) |
| --- | --- | --- | --- |
| C1 | 2.014 | -2.070 | 1.700 |
| C2 | 1.135 | -1.054 | 1.412 |
| C3 | 0.321 | -1.101 | 0.170 |
| N4 | 0.162 | -2.272 | -0.440 |
| C5 | -0.656 | -2.306 | -1.422 |
| C6 | -1.400 | -1.261 | -1.937 |
| C7 | -1.317 | -0.021 | -1.264 |
| C8 | -0.472 | 0.069 | -0.228 |
| N9 | -0.273 | 1.203 | 0.545 |
| C10 | -1.305 | 2.246 | 0.350 |
| C11 | 1.019 | 1.853 | 0.258 |
| H12 | 2.209 | -2.872 | 1.055 |
| H13 | 2.565 | -2.010 | 2.563 |
| H14 | 0.932 | -0.220 | 2.008 |
| H15 | -0.719 | -3.336 | -2.044 |
| H16 | -2.110 | -1.399 | -2.783 |
| H17 | -1.888 | 0.764 | -1.560 |
| H18 | -1.161 | 3.044 | 1.052 |
| H19 | -1.256 | 2.708 | -0.641 |
| H20 | -2.300 | 1.813 | 0.616 |
| H21 | 1.195 | 2.335 | -0.731 |
| H22 | 1.178 | 2.611 | 0.966 |
| H23 | 1.883 | 1.110 | 0.363 |